Conformers (calculated, isolated molecules, atoms numbered as in the SMILES, hydrogens last, machine-learned potential, ±0.004 eV)

CC(=O)CCN(C)/C=C\C1CCC1:

conformer: shape | ΔE (eV)
- 1: C1-C2-C4-C5 -112°; C2-C4-C5-N6 61°; C4-C5-N6-C7 -163°; C5-N6-C8-C9 -156°; C8-C9-C10-C11 -119° | 0.000
- 2: C1-C2-C4-C5 -161°; C2-C4-C5-N6 85°; C4-C5-N6-C7 -74°; C5-N6-C8-C9 14°; C8-C9-C10-C11 -170° | 0.065
- 3: C1-C2-C4-C5 -163°; C2-C4-C5-N6 81°; C4-C5-N6-C7 -79°; C5-N6-C8-C9 40°; C8-C9-C10-C11 158° | 0.086
- 4: C1-C2-C4-C5 174°; C2-C4-C5-N6 -173°; C4-C5-N6-C7 -73°; C5-N6-C8-C9 49°; C8-C9-C10-C11 162° | 0.109
- 5: C1-C2-C4-C5 88°; C2-C4-C5-N6 176°; C4-C5-N6-C7 -76°; C5-N6-C8-C9 30°; C8-C9-C10-C11 65° | 0.120

CC(=O)CCN(C)/C=C/[C@@H]1CO1:

- 1: C1-C2-C4-C5 164°; C2-C4-C5-N6 -70°; C4-C5-N6-C7 126°; C5-N6-C8-C9 9°; C8-C9-C10-C11 -158° | 0.000
- 2: C1-C2-C4-C5 163°; C2-C4-C5-N6 -82°; C4-C5-N6-C7 78°; C5-N6-C8-C9 -6°; C8-C9-C10-C11 -160° | 0.037
- 3: C1-C2-C4-C5 -175°; C2-C4-C5-N6 179°; C4-C5-N6-C7 69°; C5-N6-C8-C9 152°; C8-C9-C10-C11 77° | 0.060
- 4: C1-C2-C4-C5 64°; C2-C4-C5-N6 61°; C4-C5-N6-C7 60°; C5-N6-C8-C9 148°; C8-C9-C10-C11 80° | 0.062
- 5: C1-C2-C4-C5 107°; C2-C4-C5-N6 171°; C4-C5-N6-C7 72°; C5-N6-C8-C9 -9°; C8-C9-C10-C11 -163° | 0.092

CC(=O)CCN(C)/C=C/Cl:

- 1: C1-C2-C4-C5 -156°; C2-C4-C5-N6 81°; C4-C5-N6-C7 -72°; C5-N6-C8-C9 -148° | 0.000
- 2: C1-C2-C4-C5 163°; C2-C4-C5-N6 -69°; C4-C5-N6-C7 128°; C5-N6-C8-C9 8° | 0.008
- 3: C1-C2-C4-C5 -177°; C2-C4-C5-N6 179°; C4-C5-N6-C7 68°; C5-N6-C8-C9 148° | 0.014
- 4: C1-C2-C4-C5 175°; C2-C4-C5-N6 176°; C4-C5-N6-C7 68°; C5-N6-C8-C9 148° | 0.015
- 5: C1-C2-C4-C5 -99°; C2-C4-C5-N6 -180°; C4-C5-N6-C7 67°; C5-N6-C8-C9 148° | 0.050

CC(=O)CCN(C)/C=C\Cl:

- 1: C1-C2-C4-C5 -165°; C2-C4-C5-N6 70°; C4-C5-N6-C7 -119°; C5-N6-C8-C9 -12° | 0.000
- 2: C1-C2-C4-C5 164°; C2-C4-C5-N6 -68°; C4-C5-N6-C7 120°; C5-N6-C8-C9 2° | 0.000
- 3: C1-C2-C4-C5 166°; C2-C4-C5-N6 -80°; C4-C5-N6-C7 86°; C5-N6-C8-C9 -18° | 0.008
- 4: C1-C2-C4-C5 169°; C2-C4-C5-N6 -177°; C4-C5-N6-C7 -77°; C5-N6-C8-C9 16° | 0.014
- 5: C1-C2-C4-C5 93°; C2-C4-C5-N6 177°; C4-C5-N6-C7 -78°; C5-N6-C8-C9 20° | 0.027